Electron affinities of radicals (calculated, isolated molecules, 298.15 K, machine-learned potential, ±0.02 eV):

{"radical": "[NH]C1CCN(C(F)(F)F)C(=O)C1", "anion": "[NH-]C1CCN(C(F)(F)F)C(=O)C1", "electron_affinity_ev": 1.637}
{"radical": "[CH2]C(=O)NCNC(=O)NCCC", "anion": "[CH2-]C(=O)NCNC(=O)NCCC", "electron_affinity_ev": 1.848}
{"radical": "CC(C)[CH]C(=O)N(C)CB(O)O", "anion": "CC(C)[CH-]C(=O)N(C)CB(O)O", "electron_affinity_ev": 1.959}
{"radical": "NC1[CH]C(=O)N(C(F)(F)F)CC1", "anion": "NC1[CH-]C(=O)N(C(F)(F)F)CC1", "electron_affinity_ev": 2.146}
{"radical": "[O]C=Cc1cccc(Cc2ccccc2)c1", "anion": "[O-]C=Cc1cccc(Cc2ccccc2)c1", "electron_affinity_ev": 2.147}
{"radical": "CCC[N]C(=O)NCNC(C)=O", "anion": "CCC[N-]C(=O)NCNC(C)=O", "electron_affinity_ev": 2.799}
{"radical": "CCCNC(=O)[N]CNC(C)=O", "anion": "CCCNC(=O)[N-]CNC(C)=O", "electron_affinity_ev": 2.932}
{"radical": "CCCNC(=O)NC[N]C(C)=O", "anion": "CCCNC(=O)NC[N-]C(C)=O", "electron_affinity_ev": 3.063}
{"radical": "CC(C)CC(=O)N(C)CB([O])O", "anion": "CC(C)CC(=O)N(C)CB([O-])O", "electron_affinity_ev": 3.287}
{"radical": "[O]c1ncc(Cl)nn1", "anion": "[O-]c1ncc(Cl)nn1", "electron_affinity_ev": 3.787}